Effects of one substituent (calculated, gas phase, 298.15 K, from a machine-learned potential, ±0.02 eV):

Bond dissociation enthalpy

substituent: molecule; product; bond dissociation enthalpy (eV)
cyclopropyl: ClCCc1cccc(C2CC2)c1; [CH2]CCl + [c]1cccc(C2CC2)c1; 4.428
hydroxymethyl: OCc1cccc(CCCl)c1; OCc1c[c]ccc1 + [CH2]CCl; 4.445
methoxy: COc1cccc(CCCl)c1; COc1c[c]ccc1 + [CH2]CCl; 4.447
dimethylamino: CN(C)c1cccc(CCCl)c1; CN(C)c1c[c]ccc1 + [CH2]CCl; 4.448
bromo: ClCCc1cccc(Br)c1; [CH2]CCl + Brc1c[c]ccc1; 4.453
acetyl: CC(=O)c1cccc(CCCl)c1; CC(=O)c1c[c]ccc1 + [CH2]CCl; 4.453
formyl: O=Cc1cccc(CCCl)c1; O=Cc1c[c]ccc1 + [CH2]CCl; 4.454
chloro: ClCCc1cccc(Cl)c1; [CH2]CCl + Clc1c[c]ccc1; 4.454
hydroxy: Oc1cccc(CCCl)c1; Oc1c[c]ccc1 + [CH2]CCl; 4.455
phenyl: ClCCc1cccc(-c2ccccc2)c1; [CH2]CCl + [c]1cccc(-c2ccccc2)c1; 4.457
ethynyl: C#Cc1cccc(CCCl)c1; C#Cc1c[c]ccc1 + [CH2]CCl; 4.459
carbamoyl: NC(=O)c1cccc(CCCl)c1; NC(=O)c1c[c]ccc1 + [CH2]CCl; 4.465

Deprotonation enthalpy

substituent: molecule; product; deprotonation enthalpy (eV)
methylsulfonyl: CS(=O)(=O)C1NC(=O)NC1=O; CS(=O)(=O)C1[N-]C(=O)NC1=O; 14.464
trifluoromethyl: O=C1NC(=O)C(C(F)(F)F)N1; O=C1[N-]C(C(F)(F)F)C(=O)N1; 14.574
phenoxy: O=C1NC(=O)C(Oc2ccccc2)N1; O=C1[N-]C(Oc2ccccc2)C(=O)N1; 14.639
4-pyridyl: O=C1NC(=O)C(c2ccncc2)N1; O=C1[N-]C(c2ccncc2)C(=O)N1; 14.641
dihydroxyboryl: O=C1NC(=O)C(B(O)O)N1; O=C1[N-]C(B(O)O)C(=O)N1; 14.700
methoxycarbonyl: COC(=O)C1NC(=O)NC1=O; COC(=O)C1[N-]C(=O)NC1=O; 14.814
silyl: O=C1NC(=O)C([SiH3])N1; O=C1[N-]C([SiH3])C(=O)N1; 14.830
4-methoxyphenyl: COc1ccc(C2NC(=O)NC2=O)cc1; COc1ccc(C2[N-]C(=O)NC2=O)cc1; 14.888
fluoromethyl: O=C1NC(=O)C(CF)N1; O=C1[N-]C(CF)C(=O)N1; 14.890
vinyl: C=CC1NC(=O)NC1=O; C=CC1[N-]C(=O)NC1=O; 14.939
isopropenyl: C=C(C)C1NC(=O)NC1=O; C=C(C)C1[N-]C(=O)NC1=O; 14.970
isopropyl: CC(C)C1NC(=O)NC1=O; CC(C)C1[N-]C(=O)NC1=O; 15.006

Hydrogenation of the C=O bond with [H][H]

substituent: molecule; product; reaction enthalpy (eV)
dimethylamino: CN(C)CC(O)CC=O; CN(C)CC(O)CCO; -0.781
fluoro: O=CCC(O)CF; OCCC(O)CF; -0.767
ethynyl: C#CCC(O)CC=O; C#CCC(O)CCO; -0.748
acetamido: CC(=O)NCC(O)CC=O; CC(=O)NCC(O)CCO; -0.747
methylsulfonyl: CS(=O)(=O)CC(O)CC=O; CS(=O)(=O)CC(O)CCO; -0.736
benzyl: O=CCC(O)CCc1ccccc1; OCCC(O)CCc1ccccc1; -0.710
H: CC(O)CC=O; CC(O)CCO; -0.710